**Isomers, calculated (isolated molecules, 298.15 K)**

C8H15NO2 (±0.2 kcal/mol):

isomer,ΔH relative to the lowest isomer listed (kcal/mol)
COC(=O)[C@@H]1CCC[C@@H]1CN,1.1
COC(=O)[C@@H]1CCC[C@H]1CN,0.0

C7H10F3NO2S (±0.2 kcal/mol):

isomer,ΔH relative to the lowest isomer listed (kcal/mol)
O=[N+]([O-])[C@@H]1C[C@@H](C(F)(F)F)CC[C@H]1S,1.6
O=[N+]([O-])[C@@H]1C[C@@H](C(F)(F)F)CC[C@@H]1S,1.3
O=[N+]([O-])[C@@H]1C[C@H](C(F)(F)F)CC[C@H]1S,0.0
O=[N+]([O-])[C@@H]1C[C@H](C(F)(F)F)CC[C@@H]1S,1.0

C4H9NOSSi (±0.18 kcal/mol):

isomer,ΔH relative to the lowest isomer listed (kcal/mol)
C[S@@](=O)/C=C/C=N/[SiH3],0.0
C[S@@](=O)/C=C\C=N\[SiH3],2.5
C[S@@](=O)/C=C\C=N/[SiH3],5.7

C6H9NO (±0.18 kcal/mol):

isomer,ΔH relative to the lowest isomer listed (kcal/mol)
O/C=C\C=N\C1CC1,0.0
O/C=C\C=N/C1CC1,11.0
O/C=C/C=N/C1CC1,7.3

C9H10OS (±0.2 kcal/mol):

isomer,ΔH relative to the lowest isomer listed (kcal/mol)
OC/C=C/c1cccc(S)c1,0.0
OC/C=C\c1cccc(S)c1,1.9

C3H4F3NOS (±0.4 kcal/mol):

isomer,ΔH relative to the lowest isomer listed (kcal/mol)
O/N=C(\S)CC(F)(F)F,26.3
O=N[C@@H](S)CC(F)(F)F,46.5
N=C(CS)OC(F)(F)F,0.0

C11H13NO4 (±0.7 kcal/mol):

isomer,ΔH relative to the lowest isomer listed (kcal/mol)
COc1ccc(C/C(=N/O)OC(C)=O)cc1,65.8
Cc1ccc(N[C@@H](CC(=O)O)C(=O)O)cc1,0.0
COC(=O)COC(=O)[C@@H](N)c1ccccc1,22.1
CC(=O)OC[C@@H](OC(C)=O)c1ccncc1,14.6
COC(=O)COC(=O)c1cccc(CN)c1,20.8

C6H10O3S2 (±0.2 kcal/mol):

isomer,ΔH relative to the lowest isomer listed (kcal/mol)
C=CO[C@@H](S)/C=C\S(C)(=O)=O,2.3
C=CO[C@@H](S)/C=C/S(C)(=O)=O,0.0